**Enthalpies of isomers, calculated (isolated molecules, 298.15 K, from a machine-learned potential, ±0.3 kcal/mol)**

C17H24F3NO3

isomer: ΔH relative to the lowest isomer listed (kcal/mol)
- O=C[C@H]1C[C@H](NC(=O)[C@@]23CCC[C@@H]2CCC3)CC[C@H]1OC(F)(F)F: 1.1
- O=C[C@H]1C[C@H](NC(=O)[C@@]23CCC[C@H]2CCC3)CC[C@@H]1OC(F)(F)F: 10.4
- O=C[C@H]1C[C@H](NC(=O)[C@@]23CCC[C@@H]2CCC3)CC[C@@H]1OC(F)(F)F: 0.0
- O=C[C@H]1C[C@H](NC(=O)[C@@]23CCC[C@H]2CCC3)CC[C@H]1OC(F)(F)F: 12.1

C13H21FN5O3PS

- C[P@](C/N=N/c1ccccc1)[C@H]1C[C@@H](F)[C@H](N)[C@H](S(N)(=O)=O)NO1: 0.0
- C[P@](C/N=N/c1ccccc1)[C@@H]1C[C@@H](F)[C@@H](N)[C@@H](S(N)(=O)=O)NO1: 5.2
- C[P@](C/N=N\c1ccccc1)[C@@H]1C[C@H](F)[C@H](N)[C@@H](S(N)(=O)=O)NO1: 11.1